Isomers (computed, isolated molecules, 298.15 K)

**C10H12OS (±0.9 kJ/mol)**

isomer	enthalpy above the lowest of these (kJ/mol)
CS[C@@H]1C[C@H]1Oc1ccccc1	0
CS[C@@H]1C[C@@H]1Oc1ccccc1	7

**C10H15NO (±2 kJ/mol)**

isomer	enthalpy above the lowest of these (kJ/mol)
CC(C)(C)C/C=C/C(=O)CC#N	0
CC(C)(C)CC(=O)/C=C/CC#N	1
C=C(C)/C=N/C(=O)CC1CCC1	82
O=C(CC1CCC1)/N=C/C1CC1	127
C#CCCC(=O)NCC1CCC1	142
CC#CCN(C)C(=O)CC1CC1	176